Calculated acidities (isolated molecules, 298.15 K, ±0.5 kcal/mol)

CC(=O)C1CNC(=O)C1

ion formed,atom,deprotonation enthalpy (kcal/mol)
CC(=O)C1C[N-]C(=O)C1,N,352.8
[CH2-]C(=O)C1CNC(=O)C1,C,355.7
CC(=O)[C-]1CNC(=O)C1,C,356.3
CC(=O)C1[CH-]C(=O)NC1,C,365.0

CC(C)C1CNC(=O)C1

ion formed,atom,deprotonation enthalpy (kcal/mol)
CC(C)C1C[N-]C(=O)C1,N,361.9
CC(C)C1[CH-]C(=O)NC1,C,374.2

CC(C)N1CCCC1=O

ion formed,atom,deprotonation enthalpy (kcal/mol)
CC(C)N1CC[CH-]C1=O,C,376.4

CC1CC(=O)N(C#N)C1

ion formed,atom,deprotonation enthalpy (kcal/mol)
CC1[CH-]C(=O)N(C#N)C1,C,354.5